Computed tautomers (gas phase, 298.15 K, ±1.5 kJ/mol):

tautomer A: tautomer B | ΔH (A to B) (kJ/mol) | ΔG (A to B) (kJ/mol) | B at equilibrium (%)
- CC=CC(O)=CC: C=CCC(=O)CC | -21.5 | -21.1 | >99
- C=CCC(O)=CC: C=CCC(=O)CC | -41.3 | -42.5 | >99
- C=CC=C(O)CC: C=CCC(=O)CC | -26.0 | -27.8 | >99
- CC=CC(=O)CC: C=CCC(=O)CC | 18.0 | 17.3 | <1
- CSC(O)=CC(F)(F)F: CSC(=O)CC(F)(F)F | -75.8 | -76.8 | >99
- O=C(O)CC(O)=NCS: O=C(O)CC(=O)NCS | -60.7 | -61.1 | >99
- OC(O)=CC(O)=NCS: O=C(O)CC(=O)NCS | -94.7 | -99.5 | >99
- O=C(C=C(O)O)NCS: O=C(O)CC(=O)NCS | -35.8 | -38.9 | >99
- O=C(O)C=C(O)NCS: O=C(O)CC(=O)NCS | -35.6 | -37.5 | >99
- C=C(O)OC1C=C1S: CC(=O)OC1C=C1S | -112.8 | -114.3 | >99
- CC(=O)OC1CC1=S: CC(=O)OC1C=C1S | 11.7 | 12.2 | <1
- C=C(O)OC1=C(S)C1: CC(=O)OC1C=C1S | -158.8 | -158.1 | >99
- C=C(O)OC1CC1=S: CC(=O)OC1C=C1S | -92.9 | -96.0 | >99
- CS(=O)(=O)C=CN: CS(=O)(=O)CC=N | 13.7 | 11.3 | 1
- C=CC(O)=CCOC: C=CC(=O)CCOC | -24.3 | -28.8 | >99
- NC(O)=CC(=O)F: NC(=O)CC(=O)F | -20.6 | -25.3 | >99
- N=C(O)C=C(O)F: NC(=O)CC(=O)F | -113.0 | -117.9 | >99
- NC(=O)C=C(O)F: NC(=O)CC(=O)F | -34.5 | -37.8 | >99
- N=C(O)CC(=O)F: NC(=O)CC(=O)F | -52.3 | -53.6 | >99
- COC(O)=NCN: COC(=O)NCN | -73.1 | -77.9 | >99
- C#CC=CC=[N+]([O-])O: C#CC=CC[N+](=O)[O-] | -20.7 | -21.4 | >99
- CN(C)CNC(O)=CN: CN(C)CNC(=O)CN | -91.6 | -94.6 | >99
- CN(C)CNC(O)C=N: CN(C)CNC(=O)CN | -103.6 | -103.6 | >99
- CN(C)CN=C(O)CN: CN(C)CNC(=O)CN | -50.7 | -52.5 | >99
- C=C(O)CSCCl: CC(=O)CSCCl | -43.4 | -46.1 | >99
- CC(O)=CSCCl: CC(=O)CSCCl | -25.9 | -27.1 | >99